## Calculated geometry and vibrations of N#CCOc1cccc(C(F)(F)F)c1, C9H6F3NO (gas phase, Å, at the energy minimum)

Vibrational wavenumbers, cm⁻¹: 3, 30, 75, 126, 148, 180, 258, 266, 304, 330, 360, 376, 450, 464, 530, 549, 585, 629, 650, 671, 710, 753, 797, 877, 902, 908, 919, 993, 1015, 1043, 1091, 1102, 1127, 1181, 1196, 1215, 1251, 1296, 1335, 1349, 1362, 1408, 1492, 1493, 1533, 1643, 1670, 2297, 3055, 3139, 3200, 3218, 3220, 3226
Zero-point energy: 85.8 kcal/mol
Entropy at 298.15 K (vibrations below 60 cm^-1 counted as 60): 456.7 J/(mol K)
Rotational constants (GHz): 1.693, 0.332, 0.307

20
N#CCOc1cccc(C(F)(F)F)c1 C9H6F3NO
C -0.718 0.711 1.443
H 0.780 -0.785 1.839
H -1.626 1.777 -1.626
C 0.965 -2.198 -2.666
F -0.135 1.850 3.414
N 0.196 -2.737 -3.339
C 1.954 -1.502 -1.824
H -2.157 2.155 0.762
H 0.069 0.145 -2.287
H 2.854 -2.108 -1.775
H 2.200 -0.544 -2.285
C -1.097 1.228 -0.860
C -0.126 0.303 -1.238
C -0.991 0.955 2.899
F -2.222 1.433 3.104
C -1.400 1.443 0.474
F -0.867 -0.161 3.624
O 1.522 -1.341 -0.496
C 0.547 -0.411 -0.254
C 0.252 -0.212 1.092